Bonds broken and formed, computed (isolated molecules, 298.15 K, bond dissociation enthalpies in kJ/mol, ±2 kJ/mol):

NCCCc1ccc(N)cc1 + N -> NCCN + Cc1ccc(N)cc1; broken C-C in NCCCc1ccc(N)cc1 321, N-H in N 449; formed C-N in NCCN 363, C-H in Cc1ccc(N)cc1 369; ΔH 770 - 732 = 38 kJ/mol